# Calculated deprotonation enthalpies (gas phase, 298.15 K, ±0.5 kcal/mol)

## N#CC1CC(=O)N(C(N)=O)C1

| ion formed | atom | deprotonation enthalpy (kcal/mol) |
| --- | --- | --- |
| N#CC1[CH-]C(=O)N(C(N)=O)C1 | C | 346.0 |
| N#CC1CC(=O)N(C([NH-])=O)C1 | N | 351.1 |
| N#C[C-]1CC(=O)N(C(N)=O)C1 | C | 358.2 |

## NC(=O)NC=O

| ion formed | atom | deprotonation enthalpy (kcal/mol) |
| --- | --- | --- |
| NC(=O)[N-]C=O | N | 345.9 |
| [NH-]C(=O)NC=O | N | 347.8 |